## Electron affinities of radicals (calculated, gas phase, 298.15 K, ±0.6 kcal/mol)

radical,anion,electron affinity (kcal/mol)
[NH]CCCCBr,[NH-]CCCCBr,25.4
[CH2]C(=O)Nc1cccc(C(=O)OCC(C)(C)C)c1,[CH2-]C(=O)Nc1cccc(C(=O)OCC(C)(C)C)c1,47.9
[CH2]C(=O)Nc1cccc(C(=O)CC(C)(C)C)c1,[CH2-]C(=O)Nc1cccc(C(=O)CC(C)(C)C)c1,50.5
CC(=O)Nc1cccc(C(=O)[CH]C(C)(C)C)c1,CC(=O)Nc1cccc(C(=O)[CH-]C(C)(C)C)c1,52.1
CC(=O)[N]c1cccc(C(=O)OCC(C)(C)C)c1,CC(=O)[N-]c1cccc(C(=O)OCC(C)(C)C)c1,68.0
CC(=O)[N]c1cccc(C(=O)CC(C)(C)C)c1,CC(=O)[N-]c1cccc(C(=O)CC(C)(C)C)c1,69.3